# Calculated tautomeric equilibria (isolated molecules, 298.15 K, machine-learned potential, ±0.02 eV)

tautomer A: tautomer B | ΔH (A to B) (eV) | ΔG (A to B) (eV) | B at equilibrium (%)
- O=C(Br)C(=O)Cc1ccccc1: O=C(Br)C(O)=Cc1ccccc1 | -0.060 | -0.037 | 81
- O=C(C(=O)C1CC1)c1ccco1: O=C(C1C=C1)C(O)c1ccco1 | 1.588 | 1.566 | <1
- O=C(C(=O)C1CC1)c1ccco1: O=C(C(O)=C1CC1)c1ccco1 | 0.730 | 0.736 | <1
- O=C(C(=O)C1CC1)c1ccco1: O=C(c1ccco1)C(O)C1=CC1 | 1.622 | 1.588 | <1
- O=C(C(=O)C1CC1)c1ccco1: OC(C1=CC1)=C(O)c1ccco1 | 1.763 | 1.738 | <1
- O=C(C(=O)C1CC1)c1ccncc1: O=C(C1=CC1)C(O)c1ccncc1 | 1.580 | 1.550 | <1
- O=C(C(=O)C1CC1)c1ccncc1: O=C(C1C=C1)C(O)c1ccncc1 | 1.460 | 1.447 | <1
- O=C(C(=O)C1CC1)c1ccncc1: O=C(c1ccncc1)C(O)C1C=C1 | 1.571 | 1.568 | <1
- O=C(C(=O)C1CC1)c1ccncc1: O=C(C(O)=C1C=CNC=C1)C1C=C1 | 1.956 | 1.953 | <1
- O=C(C(=O)C1CCC1)c1ccco1: O=C(c1ccco1)C(O)C1=CCC1 | 0.502 | 0.502 | <1
- O=C(C(=O)C1CCC1)c1ccco1: O=C(C(O)=C1CCC1)c1ccco1 | 0.211 | 0.226 | <1
- O=C(C(=O)C1CCC1)c1ccco1: OC(C1=CCC1)=C(O)c1ccco1 | 0.742 | 0.749 | <1
- O=C(C(=O)C1CCC1)c1ccco1: O=C(c1ccco1)C(O)C1C=CC1 | 0.537 | 0.544 | <1
- O=C(CCO)C(=O)Oc1ccccc1: O=C(Oc1ccccc1)C(O)=CCO | 0.136 | 0.138 | <1
- O=C(CCO)C(=O)c1ccccc1: O=C(C(O)=CCO)c1ccccc1 | 0.183 | 0.195 | <1
- O=C(CO)C(=O)C(F)F: O=CC(O)C(O)=C(F)F | 0.467 | 0.502 | <1
- O=C(CO)C(=O)C(F)F: OC=C(O)C(O)=C(F)F | 0.708 | 0.709 | <1
- O=C(CO)C(=O)C(F)F: O=CC(O)C(=O)C(F)F | -0.076 | -0.045 | 85
- O=C(CO)C(=O)C(F)F: O=CC(=O)C(O)C(F)F | -0.109 | -0.088 | 97
- O=C(CO)C(=O)C1CCC1: OC=C(O)C(O)C1=CCC1 | 0.951 | 0.963 | <1
- O=C(CO)C(=O)C1CCC1: O=CC(O)C(O)C1=CCC1 | 0.681 | 0.692 | <1
- O=C(CO)C(=O)C1CCC1: O=C(CO)C(O)C1=CCC1 | 0.543 | 0.535 | <1
- O=C(CO)C(=O)C1CCC1: OCC(O)=C(O)C1=CCC1 | 0.752 | 0.771 | <1